## Computed electron affinities of radicals (gas phase, 298.15 K, ±1.8 kJ/mol)

radical      anion         electron affinity (kJ/mol)
CCCO[CH]C#N  CCCO[CH-]C#N  116.7